Enthalpies of isomers, calculated (gas phase, 298.15 K, ±1.2 kJ/mol)

**C9H10S**

| isomer | relative enthalpy (kJ/mol) |
| --- | --- |
| CS/C=C\c1ccccc1 | 1 |
| CS/C=C/c1ccccc1 | 0 |

**C15H25BrN3O4P**

| isomer | relative enthalpy (kJ/mol) |
| --- | --- |
| C[P@@](C[C@@H](O)c1cnno1)[C@@H]1C[C@H]([C@](C)(N)CBr)[C@](C)(C(=O)O)C1 | 6 |
| C[P@@](C[C@@H](O)c1cnno1)[C@@H]1C[C@@H]([C@@](C)(N)CBr)[C@@](C)(C(=O)O)C1 | 3 |
| C[P@@](C[C@@H](O)c1cnno1)[C@@H]1C[C@@H]([C@@](C)(N)CBr)[C@](C)(C(=O)O)C1 | 2 |
| C[P@@](C[C@@H](O)c1cnno1)[C@H]1C[C@H]([C@](C)(N)CBr)[C@](C)(C(=O)O)C1 | 0 |

**C3H5N3**

| isomer | relative enthalpy (kJ/mol) |
| --- | --- |
| C/C=C\N=[N+]=[N-] | 204 |
| C/N=N/CC#N | 163 |
| Cc1cnn[nH]1 | 78 |
| Nc1cc[nH]n1 | 32 |
| Nc1cnc[nH]1 | 1 |
| Cc1ncn[nH]1 | 0 |